# Computed heats of reaction (gas phase, 298.15 K, machine-learned potential, ±0.6 kcal/mol)

reaction: type | ΔH (kcal/mol) | ΔG (kcal/mol)
CP(C)PCC(F)(F)F + methane (C) = CCPP(C)C + fluoroform (FC(F)F): exchange of groups with methane | 8.8 | 6.7
CP(C)PCC(F)(F)F + methane (C) = CC(F)(F)F + CPP(C)C: exchange of groups with methane | -0.4 | -2.4
CP(C)PCC(F)(F)F + chlorine (ClCl) = CP(CCl)PCC(F)(F)F + hydrogen chloride (Cl): chlorination of a saturated carbon | -26.3 | -25.7
CP(C)PCC(F)(F)F + chlorine (ClCl) = CP(C)PC(Cl)C(F)(F)F + hydrogen chloride (Cl): chlorination of a saturated carbon | -23.6 | -23.1